Computed tautomers (gas phase, 298.15 K, from a machine-learned potential, ±0.6 kcal/mol)

tautomer A	tautomer B	ΔH (A to B) (kcal/mol)	ΔG (A to B) (kcal/mol)
O=NCN1CCc2ccccc2C1	ON=CN1CCc2ccccc2C1	-21.2	-21.5